Distorted molecules: computed positions (Å) and forces (eV/Å, ±0.009); atoms in the order of the SMILES, hydrogens last

CC(=O)OC[C@H](C)C#N:

Energy above the relaxed shape: 0.22 eV

{"atoms": ["C", "C", "O", "O", "C", "C", "C", "C", "N", "H", "H", "H", "H", "H", "H", "H", "H", "H"],
 "positions": [[-1.45, -0.83, -2.66], [-0.93, -0.91, -1.26], [-0.45, -1.92, -0.79], [-1.07, 0.23, -0.59], [-0.6, 0.2, 0.76], [0.91, 0.36, 0.79], [1.36, 0.36, 2.28], [1.34, 1.58, 0.09], [1.66, 2.56, -0.36], [-2.48, -0.48, -2.66], [-0.85, -0.07, -3.21], [-1.4, -1.77, -3.14], [-0.84, -0.73, 1.24], [-1.09, 1.05, 1.23], [1.42, -0.52, 0.27], [1.13, -0.59, 2.75], [0.94, 1.19, 2.84], [2.48, 0.41, 2.3]],
 "forces": [[0.11, 1.95, 0.12], [0.0, -1.25, -0.57], [0.0, 0.3, 0.17], [-0.26, 0.35, 0.27], [0.32, 0.2, -0.72], [0.81, -0.85, 0.34], [1.62, -0.05, -0.74], [-1.21, -3.29, 1.96], [1.11, 3.31, -1.68], [0.11, 0.01, 0.06], [-0.42, -0.59, 0.29], [0.21, -0.98, -0.41], [-0.26, -0.22, 0.09], [0.02, 0.05, 0.2], [-0.79, 0.92, 0.58], [-0.36, -0.08, 0.0], [0.02, 0.0, -0.06], [-1.06, 0.25, 0.1]]}

CN(C)/C=C/[C@H](O)CC(=O)O:

Energy above the relaxed shape: 2.70 eV

{"atoms": ["C", "N", "C", "C", "C", "C", "O", "C", "C", "O", "O", "H", "H", "H", "H", "H", "H", "H", "H", "H", "H", "H", "H", "H"],
 "positions": [[-2.57, 2.46, 0.59], [-2.04, 1.34, -0.16], [-2.08, 1.53, -1.59], [-0.89, 0.78, 0.03], [0.14, 0.24, -0.33], [1.27, -0.44, 0.35], [2.47, 0.21, -0.03], [1.33, -1.92, -0.02], [2.46, -2.65, 0.65], [3.37, -2.14, 1.24], [2.35, -3.98, 0.51], [-1.99, 3.38, 0.44], [-2.56, 2.21, 1.65], [-3.6, 2.64, 0.29], [-3.05, 1.92, -1.87], [-1.93, 0.57, -2.1], [-1.3, 2.23, -1.94], [-0.86, 0.76, 1.44], [0.18, 0.27, -1.41], [1.13, -0.36, 1.44], [3.19, -0.24, 0.43], [0.39, -2.42, 0.22], [1.47, -2.01, -1.1], [3.12, -4.36, 0.95]],
 "forces": [[0.5, -0.07, 0.33], [-2.72, 1.17, -3.62], [-1.33, 0.73, -1.11], [-3.4, 2.03, 13.83], [6.28, -3.33, -5.6], [-0.08, 0.13, 0.31], [-0.12, 0.02, -0.05], [-0.09, 0.05, -0.06], [0.01, 0.01, 0.04], [-0.01, -0.01, -0.01], [0.0, 0.04, 0.0], [0.0, -0.07, -0.01], [0.1, -0.08, 0.0], [0.06, -0.14, -0.12], [-0.01, 0.02, -0.23], [-0.02, -0.02, 0.01], [-0.06, -0.01, 0.04], [0.09, -0.03, -3.07], [0.95, -0.51, -0.67], [-0.1, 0.07, 0.0], [-0.03, -0.01, 0.02], [0.0, 0.0, 0.0], [0.0, -0.01, 0.0], [0.0, 0.0, 0.0]]}

C=C[C@H](S/C=C/C)c1ccc(N)cc1:

Energy above the relaxed shape: 0.50 eV

{"atoms": ["C", "C", "C", "S", "C", "C", "C", "C", "C", "C", "C", "N", "C", "C", "H", "H", "H", "H", "H", "H", "H", "H", "H", "H", "H", "H", "H", "H", "H"],
 "positions": [[-2.73, -1.07, 0.71], [-1.79, -0.04, 0.49], [-0.41, -0.3, 0.08], [0.73, 0.07, 1.44], [0.21, -1.11, 2.65], [1.08, -1.83, 3.43], [0.62, -2.73, 4.53], [0.0, 0.54, -1.07], [0.39, -0.07, -2.27], [0.79, 0.67, -3.42], [0.76, 2.07, -3.31], [1.1, 2.83, -4.41], [0.36, 2.7, -2.14], [0.05, 1.91, -1.05], [-3.76, -0.83, 0.98], [-2.46, -2.05, 0.5], [-2.13, 0.97, 0.71], [-0.31, -1.38, -0.15], [-0.9, -1.15, 2.86], [2.13, -1.76, 3.22], [0.97, -3.73, 4.33], [-0.47, -2.72, 4.59], [1.06, -2.35, 5.46], [0.42, -1.17, -2.31], [1.09, 0.19, -4.3], [1.67, 2.36, -5.1], [1.42, 3.75, -4.2], [0.35, 3.77, -2.1], [-0.26, 2.38, -0.09]],
 "forces": [[1.37, 3.92, -0.51], [-3.42, -2.14, 1.21], [0.34, -0.87, -0.03], [0.38, -0.16, 0.67], [-0.3, -0.62, 1.05], [-1.52, 1.07, -1.34], [-0.05, 0.58, -0.15], [0.67, -0.68, -1.48], [0.5, -0.47, -1.27], [-1.07, 0.19, 3.2], [0.27, -0.25, -0.97], [-0.13, -0.09, -0.41], [0.33, -0.61, -0.06], [-1.14, 1.45, 2.19], [0.43, -0.12, 0.02], [0.34, -1.62, -0.2], [0.32, -0.05, -0.19], [0.01, 0.72, -0.04], [1.3, 0.0, -0.3], [0.43, -0.02, -0.03], [0.07, -0.36, 0.22], [0.2, -0.06, 0.12], [-0.14, -0.32, 0.14], [-0.04, 0.51, -0.08], [0.35, -0.54, -1.05], [0.0, 0.1, 0.07], [0.19, 0.38, 0.0], [-0.06, 0.22, 0.17], [0.36, -0.16, -0.94]]}

O=[N+]([O-])CC=C=Cc1cccs1:

Energy above the relaxed shape: 0.35 eV

{"atoms": ["O", "N", "O", "C", "C", "C", "C", "C", "C", "C", "C", "S", "H", "H", "H", "H", "H", "H", "H"],
 "positions": [[2.08, 3.32, 1.49], [1.33, 2.37, 1.67], [-0.01, 2.42, 1.64], [1.96, 1.02, 1.88], [2.12, 0.37, 0.53], [1.37, -0.62, 0.15], [0.57, -1.6, -0.21], [-0.73, -1.37, -0.83], [-1.44, -0.2, -0.93], [-2.67, -0.36, -1.61], [-2.87, -1.65, -2.03], [-1.57, -2.67, -1.59], [2.91, 1.21, 2.36], [1.28, 0.46, 2.51], [2.87, 0.79, -0.13], [0.89, -2.62, -0.05], [-1.1, 0.73, -0.5], [-3.37, 0.44, -1.79], [-3.72, -2.05, -2.56]],
 "forces": [[-0.83, -0.49, 0.08], [-3.67, 0.55, -0.12], [4.91, -0.18, 0.08], [-0.42, 0.07, -0.03], [0.03, 0.0, -0.05], [0.0, -0.02, 0.0], [-0.04, 0.0, -0.01], [0.02, 0.0, 0.0], [0.03, 0.03, 0.02], [-0.01, 0.0, -0.01], [-0.01, 0.01, 0.0], [0.02, -0.02, -0.01], [-0.02, 0.06, 0.02], [0.01, 0.0, 0.0], [-0.01, -0.01, 0.02], [0.01, 0.01, 0.01], [0.0, -0.01, 0.0], [0.0, 0.0, 0.0], [0.0, 0.0, 0.0]]}

O=C(O)N([SiH3])[C@H]1CO1:

Energy above the relaxed shape: 0.98 eV

{"atoms": ["O", "C", "O", "N", "Si", "C", "C", "O", "H", "H", "H", "H", "H", "H", "H"],
 "positions": [[-1.48, 0.5, -1.74], [-1.24, -0.15, -0.66], [-2.23, -0.78, -0.16], [-0.03, -0.35, -0.02], [0.03, -1.39, 1.47], [1.05, 0.4, -0.51], [1.03, 1.8, -0.58], [1.77, 1.09, 0.48], [-3.1, -0.63, -0.74], [-0.53, -2.7, 1.03], [1.5, -1.37, 1.68], [-0.67, -0.79, 2.49], [1.74, -0.17, -1.19], [1.7, 2.3, -1.28], [0.1, 2.36, -0.26]],
 "forces": [[1.8, -1.17, 2.95], [0.83, 2.74, -5.01], [-4.71, -1.7, 0.84], [-2.87, -0.59, 0.43], [1.44, -0.2, -2.98], [2.07, -2.71, -0.79], [-0.23, 2.64, 0.35], [-0.38, 0.82, -0.12], [3.36, -0.22, 1.71], [0.22, 0.25, 0.36], [-0.23, -0.3, 0.22], [-1.09, 0.78, 1.6], [-0.83, 0.56, 0.45], [-0.58, -0.17, 0.3], [1.22, -0.71, -0.29]]}

C[C@H](CC(N)=O)OC(=O)CC(=O)O:

Energy above the relaxed shape: 0.58 eV

{"atoms": ["C", "C", "C", "C", "N", "O", "O", "C", "O", "C", "C", "O", "O", "H", "H", "H", "H", "H", "H", "H", "H", "H", "H", "H"],
 "positions": [[-2.56, -0.66, -0.61], [-1.15, -1.12, -0.37], [-0.81, -1.36, 1.1], [-1.23, -0.22, 2.01], [-0.29, 0.73, 2.22], [-2.34, -0.18, 2.5], [-0.28, -0.07, -0.9], [0.94, -0.46, -1.27], [1.36, -1.58, -1.23], [1.76, 0.72, -1.74], [2.45, 1.42, -0.69], [2.22, 1.17, 0.59], [3.32, 2.31, -0.99], [-2.75, 0.29, -0.12], [-3.26, -1.39, -0.21], [-2.74, -0.55, -1.68], [-0.93, -2.02, -0.92], [0.26, -1.57, 1.19], [-1.36, -2.24, 1.43], [0.58, 0.75, 1.71], [-0.56, 1.53, 2.75], [2.52, 0.37, -2.43], [1.13, 1.46, -2.24], [3.71, 2.71, -0.2]],
 "forces": [[-0.01, 0.03, 0.0], [0.02, -0.06, 0.0], [0.0, 0.0, -0.01], [0.1, 0.05, 0.01], [-0.08, -0.02, 0.02], [-0.09, -0.01, 0.02], [0.1, 0.05, -0.1], [-0.04, -0.05, 0.43], [0.02, 0.09, -0.1], [-0.29, -0.25, -1.62], [-1.45, -1.57, 8.65], [0.79, 0.87, -5.26], [1.32, 1.35, -1.64], [0.0, -0.01, 0.0], [0.01, 0.0, 0.0], [0.0, 0.0, -0.01], [-0.01, 0.02, 0.0], [0.01, 0.01, 0.0], [-0.01, 0.0, 0.0], [0.1, 0.02, -0.09], [0.0, -0.01, 0.0], [-0.12, -0.12, -0.28], [-0.08, -0.08, -0.2], [-0.29, -0.3, 0.17]]}